Calculated positions (Å), relaxed positions (Å), forces (eV/Å, ±0.009) and work on the way back, half of force times distance (eV), a distorted molecule. Atoms in the order of the SMILES, hydrogens last

**NC/C=C/c1cccc(-c2ccc(Cl)cc2)c1**

atom x y z x0 y0 z0 Fx Fy Fz work
N1 0.522 3.763 3.456 0.439 3.869 3.491 0.599 7.172 -2.344 0.314
C2 -0.510 3.945 2.388 -0.444 3.900 2.325 1.864 -3.312 -2.597 0.218
C3 -0.458 2.543 1.508 -0.399 2.581 1.626 2.308 2.999 3.220 0.315
C4 -1.485 1.702 1.496 -1.482 1.834 1.387 0.267 2.774 -1.616 0.272
C5 -1.543 0.542 0.690 -1.504 0.527 0.719 4.016 -1.156 0.132 0.089
C6 -2.562 -0.194 1.001 -2.639 -0.277 0.836 -4.360 -6.005 -3.078 0.671
C7 -2.690 -1.488 0.304 -2.685 -1.531 0.238 2.502 -2.706 -2.330 0.141
C8 -1.548 -2.059 -0.594 -1.600 -1.997 -0.492 -5.539 3.095 5.149 0.503
C9 -0.488 -1.151 -0.579 -0.456 -1.205 -0.637 1.868 -17.546 -11.332 0.832
C10 0.628 -1.622 -1.510 0.700 -1.687 -1.422 3.086 -0.832 1.098 0.186
C11 2.036 -1.497 -1.003 2.007 -1.417 -1.008 -3.453 2.936 1.887 0.163
C12 3.102 -1.879 -1.691 3.100 -1.867 -1.739 1.268 -0.645 -1.778 0.038
C13 2.794 -2.590 -2.886 2.884 -2.599 -2.898 4.207 -0.933 0.002 0.194
Cl14 4.184 -3.227 -3.831 4.239 -3.165 -3.814 -0.189 0.446 0.462 0.013
C15 1.633 -3.015 -3.338 1.597 -2.882 -3.333 -4.511 2.505 1.167 0.251
C16 0.458 -2.377 -2.662 0.515 -2.425 -2.593 4.194 -0.199 1.275 0.168
C17 -0.454 -0.123 -0.066 -0.425 0.051 -0.034 1.747 22.522 9.149 2.131
H18 0.531 4.833 3.926 0.483 4.780 3.927 0.425 -3.574 -1.387 0.084
H19 0.136 3.279 4.146 0.076 3.226 4.181 -2.010 -2.946 3.691 0.203
H20 -1.545 4.108 2.624 -1.486 4.149 2.558 -0.281 0.509 0.499 -0.014
H21 -0.073 4.635 1.651 -0.069 4.678 1.656 -0.609 0.335 0.572 0.007
H22 0.658 2.379 1.369 0.587 2.233 1.344 -1.695 -0.416 -0.524 0.097
H23 -2.456 2.142 1.768 -2.446 2.200 1.728 0.387 -0.504 0.293 -0.019
H24 -3.501 0.172 1.314 -3.486 0.081 1.407 -0.555 0.527 1.269 0.031
H25 -3.531 -2.238 0.327 -3.564 -2.150 0.351 0.540 1.473 0.526 0.062
H26 -1.685 -3.048 -0.977 -1.630 -2.983 -0.936 0.449 -0.073 -0.378 0.002
H27 2.179 -0.816 -0.096 2.175 -0.868 -0.092 -0.273 -1.288 -1.160 0.032
H28 4.143 -1.607 -1.425 4.108 -1.663 -1.410 -0.908 -0.484 -0.213 0.028
H29 1.507 -3.515 -4.265 1.448 -3.447 -4.242 -0.007 -0.529 -0.399 -0.022
H30 -0.486 -2.541 -2.960 -0.488 -2.628 -2.944 -3.110 -0.726 -1.432 0.023
H31 0.447 0.824 -0.218 0.440 0.682 -0.182 -2.227 -3.419 0.178 0.254

Sum of the work: 7.266 eV. Energy above the relaxed shape: 7.087 eV